Tautomeric equilibria, calculated (isolated molecules, 298.15 K, ±0.018 eV)

tautomer A: tautomer B | ΔH (A to B) (eV) | ΔG (A to B) (eV)
- [N-]=[N+]=NC(O)=CC(F)F: [N-]=[N+]=NC(=O)CC(F)F | -0.800 | -0.811